Electron affinities of radicals (calculated, gas phase, 298.15 K, from a machine-learned potential, ±0.5 kcal/mol):

{"radical": "CN([CH]C(=O)O)C=O", "anion": "CN(C=O)[CH-]C(=O)O", "electron_affinity_kcal_per_mol": 46.0}
{"radical": "CN(C=O)CC([O])=O", "anion": "CN(C=O)CC(=O)[O-]", "electron_affinity_kcal_per_mol": 91.0}